# Enthalpies of isomers of C5H7ClF3N (calculated, isolated molecules, 298.15 K, ±0.009 eV)

| isomer | relative enthalpy (eV) |
| --- | --- |
| C/N=C(/CCCl)C(F)(F)F | 0.015 |
| C/N=C(\CCCl)C(F)(F)F | 0.000 |